**Tautomers, calculated (gas phase, 298.15 K, ±1.7 to 4 kJ/mol)**

| tautomer A | tautomer B | ΔH (A to B) (kJ/mol) | ΔG (A to B) (kJ/mol) |
| --- | --- | --- | --- |
| O=C(C=C1NN=CS1)OC1CNc2ccccc21 | OC(=Cc1nncs1)OC1CNc2ccccc21 | 26 | 28 |
| O=C(Cc1nncs1)OC1CNc2ccccc21 | OC(=Cc1nncs1)OC1CNc2ccccc21 | 46 | 47 |
| OC(Br)Oc1c[nH]cn1 | OC(Br)Oc1cnc[nH]1 | 34 | 32 |
| OC(C=C1N=c2[nH]nnc2=NN1)C(F)F | OC(Cc1nnc2n[nH]nc2n1)C(F)F | -70 | -67 |
| OC(C=C1NN=C2N=NN=C2N1)C(F)F | OC(Cc1nnc2n[nH]nc2n1)C(F)F | -98 | -93 |
| OC(C=C1N=Nc2nn[nH]c2N1)C(F)F | OC(Cc1nnc2n[nH]nc2n1)C(F)F | -87 | -83 |
| OC(Cc1nnc2nn[nH]c2n1)C(F)F | OC(Cc1nnc2n[nH]nc2n1)C(F)F | 13 | 13 |
| OC(Cc1nnco1)Oc1cc2c(c3nc[nH]c13)CC2 | OC(Cc1nnco1)Oc1cc2c(c3[nH]cnc13)CC2 | -5 | -6 |
| OC(N=c1[nH]nn[nH]1)C(F)F | OC(Nc1nn[nH]n1)C(F)F | -37 | -36 |
| OC(N=c1nn[nH][nH]1)C(F)F | OC(Nc1nn[nH]n1)C(F)F | -116 | -117 |
| OC(Nc1nnn[nH]1)C(F)F | OC(Nc1nn[nH]n1)C(F)F | -8 | -8 |
| OC(ONc1cnc[nH]1)c1ncccn1 | OC(ONc1c[nH]cn1)c1ncccn1 | -1 | -1 |
| OC(c1ccccc1)c1n[nH]cc1OC(F)(F)F | OC(c1ccccc1)c1[nH]ncc1OC(F)(F)F | -5 | -6 |
| OC(c1nccc2nnccc12)C1CCc2nn[nH]c21 | OC(c1nccc2nnccc12)C1CCc2n[nH]nc21 | -24 | -20 |
| OC(c1nccc2nnccc12)C1CCc2[nH]nnc21 | OC(c1nccc2nnccc12)C1CCc2n[nH]nc21 | -14 | -14 |
| OC(C1=NNC2=NCCCOC2=N1)c1ncno1 | OC(c1nnc2c(n1)OCCCN2)c1ncno1 | -36 | -34 |
| OC1CCSC1NCc1cn[nH]n1 | OC1CCSC1NCc1cnn[nH]1 | 10 | 12 |
| OC1CCSC1NCc1c[nH]nn1 | OC1CCSC1NCc1cnn[nH]1 | 0 | -3 |